Enthalpies of isomers, calculated (gas phase, 298.15 K)

C8H16N2O2S2 (±0.01 eV):

isomer: ΔH relative to the lowest isomer listed (eV)
- O=S(=O)(N[C@@H]1CS1)[C@@H]1CCCNCC1: 0.000
- O=S(=O)(N[C@@H]1CS1)[C@H]1CCCNCC1: 0.010

C4H5F3OS2 (±0.02 eV):

- FC(F)(F)O[C@@H]1CSCS1: 0.000
- C[S@@](=O)CC(=S)C(F)(F)F: 1.404

C11H13NO2 (±0.03 eV):

- C=C[C@@H](OC(C)=O)c1ccc(N)cc1: 0.000
- C=CCOC(=O)Cc1ccc(N)cc1: 0.137
- C=C[C@@H](OC=N)c1ccc(OC)cc1: 1.389

C4H8FNS (±0.014 eV):

- CSC(=N)CCF: 0.000
- CSC/C=N/CF: 0.291
- NCC(=S)CCF: 0.407
- CN(C)CC(F)=S: 0.705